Enthalpies of isomers (calculated, isolated molecules, 298.15 K)

**C10H13NS (±0.2 kcal/mol)**

isomer: relative enthalpy (kcal/mol)
SC/N=C/CCc1ccccc1: 0.0
SC/N=C\CCc1ccccc1: 2.4

**C15H23NO2S (±0.3 kcal/mol)**

CO[C@@H]1CCC[C@@H](N(C)c2csc3c2CCCC3)O1: 0.0
CO[C@@H]1CCC[C@H](N(C)c2csc3c2CCCC3)O1: 2.6

**C5H13NO4S2 (±0.5 kcal/mol)**

CCCNS(=O)(=O)CS(C)(=O)=O: 0.0
CS(=O)(=O)C[C@@H](CN)S(C)(=O)=O: 1.1

**C15H19ClFNOS (±0.3 kcal/mol)**

CC(C)(C)S[C@@H]1CC[C@H]1C(=O)Nc1ccc(F)c(Cl)c1: 0.0
CC(C)(C)S[C@@H]1CC[C@@H]1C(=O)Nc1ccc(F)c(Cl)c1: 3.1

**C12H13N (±0.2 kcal/mol)**

N#CCC/C=C/Cc1ccccc1: 0.0
N#CCC/C=C\Cc1ccccc1: 1.0

**C11H14 (±0.2 kcal/mol)**

C#CC[C@@H]1CC[C@@H](C#CC)C1: 0.0
C#CC[C@@H]1CC[C@H](C#CC)C1: 0.1

**C4H4BrF3O2S (±0.5 kcal/mol)**

O=C(COC(F)(F)F)SCBr: 0.0
O=C(CBr)SCOC(F)(F)F: 0.7
FC(F)(F)OCOC(=S)CBr: 9.6
FC(F)(F)OCC(=S)OCBr: 13.4

**C13H23NOS (±0.3 kcal/mol)**

C=C[C@@]1(C(=O)CS)CCCC[C@H](N(C)C)C1: 0.0
C=C[C@@]1(C(=O)CS)CCCC[C@@H](N(C)C)C1: 2.0